Computed reaction enthalpies from bond strengths (gas phase, 298.15 K, bond dissociation enthalpies in kcal/mol, ±0.5 kcal/mol)

O=[N+]([O-])c1cnn[nH]1 + N -> Nn1nncc1[N+](=O)[O-] + [H][H]
Broken: N-H in O=[N+]([O-])c1cnn[nH]1 111.9, N-H in N 107.2
Formed: N-N in Nn1nncc1[N+](=O)[O-] 77.2, H-H in [H][H] 104.1
ΔH = 219.1 - 181.3 = 37.8 kcal/mol

O=[N+]([O-])c1cnnnc1 + CCl -> C + O=[N+]([O-])c1cnnnc1Cl
Broken: H-C in O=[N+]([O-])c1cnnnc1 110.2, C-Cl in CCl 83.6
Formed: H-C in C 104.7, C-Cl in O=[N+]([O-])c1cnnnc1Cl 88.4
ΔH = 193.8 - 193.1 = 0.7 kcal/mol